Conformers, calculated (isolated molecules, atoms numbered as in the SMILES, hydrogens last, ±0.004 eV):

**C[Si](C)(C)/C=C/C=C/C#N**

conformer: shape | energy above the lowest (eV)
1: C1-Si2-C5-C6 180°; C5-C6-C7-C8 -180° | 0.000
2: C1-Si2-C5-C6 -120°; C5-C6-C7-C8 -27° | 0.081

**C[Si](C)(C)/C=C\C=C/C#N**

1: C1-Si2-C5-C6 -62°; C5-C6-C7-C8 -180° | 0.000
2: C1-Si2-C5-C6 -5°; C5-C6-C7-C8 -56° | 0.170

**C=C(F)[C@]1([C@H](C)C[P@](C)CC(=O)OC)C[C@H]1N**

1: C1-C2-C4-C5 105°; C2-C4-C5-C6 59°; C4-C5-C7-P8 -173°; C5-C7-P8-C9 -101°; C7-P8-C10-C11 -79° | 0.000
2: C1-C2-C4-C5 105°; C2-C4-C5-C6 60°; C4-C5-C7-P8 -166°; C5-C7-P8-C9 -178°; C7-P8-C10-C11 -169° | 0.023
3: C1-C2-C4-C5 -102°; C2-C4-C5-C6 61°; C4-C5-C7-P8 -172°; C5-C7-P8-C9 -97°; C7-P8-C10-C11 179° | 0.046
4: C1-C2-C4-C5 -113°; C2-C4-C5-C6 55°; C4-C5-C7-P8 -157°; C5-C7-P8-C9 177°; C7-P8-C10-C11 -108° | 0.081
5: C1-C2-C4-C5 -100°; C2-C4-C5-C6 63°; C4-C5-C7-P8 -166°; C5-C7-P8-C9 27°; C7-P8-C10-C11 -65° | 0.127

**NCNCCl**

1: H6-N1-C2-N3 65°; N1-C2-N3-C4 80°; C2-N3-C4-Cl5 -68° | 0.000
2: H6-N1-C2-N3 -74°; N1-C2-N3-C4 -67°; C2-N3-C4-Cl5 -65° | 0.007
3: H6-N1-C2-N3 -169°; N1-C2-N3-C4 -176°; C2-N3-C4-Cl5 -62° | 0.013
4: H6-N1-C2-N3 49°; N1-C2-N3-C4 -171°; C2-N3-C4-Cl5 -63° | 0.016

**FC(F)(F)C[P@H]C1CCC1**

1: F1-C2-C5-P6 53°; C2-C5-P6-C7 53°; C5-P6-C7-C8 170° | 0.000
2: F1-C2-C5-P6 -179°; C2-C5-P6-C7 173°; C5-P6-C7-C8 -162° | 0.013
3: F1-C2-C5-P6 -63°; C2-C5-P6-C7 -89°; C5-P6-C7-C8 -163° | 0.026
4: F1-C2-C5-P6 -177°; C2-C5-P6-C7 -179°; C5-P6-C7-C8 -179° | 0.034
5: F1-C2-C5-P6 174°; C2-C5-P6-C7 49°; C5-P6-C7-C8 179° | 0.058